**Calculated enthalpies of isomers (isolated molecules, 298.15 K)**

C6H7N5O4 (±1 kJ/mol):

isomer,ΔH relative to the lowest isomer listed (kJ/mol)
O=C(N[C@@H]1C[C@H]1C[N+](=O)[O-])c1nnno1,4.2
O=C(N[C@@H]1C[C@@H]1C[N+](=O)[O-])c1nnno1,0.0

C7H12O4S (±0.9 kJ/mol):

isomer,ΔH relative to the lowest isomer listed (kJ/mol)
CC(=O)C[C@@H](O)/C=C\S(C)(=O)=O,8.6
CC(=O)C[C@@H](O)/C=C/S(C)(=O)=O,0.0

C7H9N3O3S2 (±1 kJ/mol):

isomer,ΔH relative to the lowest isomer listed (kJ/mol)
N[C@@H]1O[C@H](Oc2ncns2)SC[C@@H]1C=O,14.2
N[C@@H]1O[C@@H](Oc2ncns2)SC[C@@H]1C=O,12.6
N[C@@H]1O[C@H](Oc2ncns2)SC[C@H]1C=O,7.5
N[C@@H]1O[C@@H](Oc2ncns2)SC[C@H]1C=O,0.0

C10H12BNO4 (±1.1 kJ/mol):

isomer,ΔH relative to the lowest isomer listed (kJ/mol)
Nc1ccc(CC(=O)/C=C(/O)B(O)O)cc1,7.6
Nc1ccc(CC(=O)/C=C(\O)B(O)O)cc1,0.0

C9H14O3 (±2 kJ/mol):

isomer,ΔH relative to the lowest isomer listed (kJ/mol)
CO[C@@H]1CCC(=O)[C@@H](C(C)=O)C1,112.7
CC(C)(C)[C@@H]1C[C@H](C=O)OC1=O,64.5
CC(C)(C)[C@@H]1C[C@@H](C=O)C(=O)O1,51.5
CC(=O)[C@@H]1C[C@@H](C(C)C)OC1=O,23.3
CC(=O)O[C@@H]1C[C@H](C)CCC1=O,20.3
CC[C@@H]1CCC(=O)[C@H](C(=O)O)C1,0.0

C6H10N2OS (±1.9 kJ/mol):

isomer,ΔH relative to the lowest isomer listed (kJ/mol)
CSc1cc(N(C)C)no1,159.8
C#CCNC(=O)[C@@H](S)CN,118.0
CSN1CCO[C@@H](C#N)C1,111.3
COC[C@@H](C)c1cnsn1,37.5
CN(C)c1csc(CO)n1,31.7
C=C[C@@H](S)N/C=C\C(N)=O,19.0
CSCN(C=O)CCC#N,1.1
CSCN(C)C(=O)CC#N,0.0

C12H18N4O2S (±1.2 kJ/mol):

isomer,ΔH relative to the lowest isomer listed (kJ/mol)
CS[C@@H]1OCC[C@H]1NC(=O)CN(C)c1cccnn1,8.5
CS[C@@H]1OCC[C@@H]1NC(=O)CN(C)c1cccnn1,0.0

C11H11N9O2S2 (±1.4 kJ/mol):

isomer,ΔH relative to the lowest isomer listed (kJ/mol)
O=S(=O)(CSc1cn(/C=C\n2cccn2)nn1)Nc1nccnn1,3.1
O=S(=O)(CSc1cn(/C=C/n2cccn2)nn1)Nc1nccnn1,0.0